**Computed conformers (gas phase, atoms numbered as in the SMILES, hydrogens last, ±0.4 kJ/mol)**

CN(CF)C(O)(O)C[C@@]12CC[C@@H](F)COC[C@@H]1C2

| conformer | shape | ΔE (kJ/mol) |
| --- | --- | --- |
| 1 | C1-N2-C3-F4 -63°; C1-N2-C5-O6 -63°; N2-C5-O6-H24 -59°; N2-C5-O7-H25 -174°; N2-C5-C8-C9 160° | 0.0 |
| 2 | C1-N2-C3-F4 60°; C1-N2-C5-O6 178°; N2-C5-O6-H24 -55°; N2-C5-O7-H25 44°; N2-C5-C8-C9 -173° | 4.7 |
| 3 | C1-N2-C3-F4 -65°; C1-N2-C5-O6 -180°; N2-C5-O6-H24 -163°; N2-C5-O7-H25 -58°; N2-C5-C8-C9 169° | 10.0 |
| 4 | C1-N2-C3-F4 -65°; C1-N2-C5-O6 -159°; N2-C5-O6-H24 52°; N2-C5-O7-H25 -175°; N2-C5-C8-C9 -72° | 12.3 |
| 5 | C1-N2-C3-F4 68°; C1-N2-C5-O6 -180°; N2-C5-O6-H24 -171°; N2-C5-O7-H25 -51°; N2-C5-C8-C9 162° | 15.8 |

CN(CF)C(O)(O)C[C@@]12CC[C@H](F)COC[C@@H]1C2

| conformer | shape | ΔE (kJ/mol) |
| --- | --- | --- |
| 1 | C1-N2-C3-F4 -68°; C1-N2-C5-O6 61°; N2-C5-O6-H24 50°; N2-C5-O7-H25 -176°; N2-C5-C8-C9 -155° | 0.0 |
| 2 | C1-N2-C3-F4 67°; C1-N2-C5-O6 -179°; N2-C5-O6-H24 -71°; N2-C5-O7-H25 -50°; N2-C5-C8-C9 76°; hydrogen bond O6-H···O15 2.22 Å | 2.4 |
| 3 | C1-N2-C3-F4 -108°; C1-N2-C5-O6 168°; N2-C5-O6-H24 -52°; N2-C5-O7-H25 -160°; N2-C5-C8-C9 166° | 5.8 |
| 4 | C1-N2-C3-F4 70°; C1-N2-C5-O6 -69°; N2-C5-O6-H24 -42°; N2-C5-O7-H25 162°; N2-C5-C8-C9 62° | 10.7 |
| 5 | C1-N2-C3-F4 61°; C1-N2-C5-O6 167°; N2-C5-O6-H24 -61°; N2-C5-O7-H25 -155°; N2-C5-C8-C9 160° | 11.8 |

CN(CF)c1cccc2ncncc12

| conformer | shape | ΔE (kJ/mol) |
| --- | --- | --- |
| 1 | C1-N2-C3-F4 62°; C1-N2-C5-C6 -107° | 0.0 |
| 2 | C1-N2-C3-F4 88°; C1-N2-C5-C6 19° | 8.8 |
| 3 | C1-N2-C3-F4 70°; C1-N2-C5-C6 112° | 12.2 |

CN(CF)c1nc(C#CC2CCCCC2)no1

| conformer | shape | ΔE (kJ/mol) |
| --- | --- | --- |
| 1 | C1-N2-C3-F4 67°; C1-N2-C5-N6 -169°; C9 on C10 equatorial | 0.0 |
| 2 | C1-N2-C3-F4 69°; C1-N2-C5-N6 11°; C9 on C10 axial | 0.0 |
| 3 | C1-N2-C3-F4 68°; C1-N2-C5-N6 -170°; C9 on C10 equatorial | 0.1 |
| 4 | C1-N2-C3-F4 -67°; C1-N2-C5-N6 169°; C9 on C10 axial | 0.2 |

CN(CF)c1ncnc(O)n1

| conformer | shape | ΔE (kJ/mol) |
| --- | --- | --- |
| 1 | C1-N2-C3-F4 -72°; C1-N2-C5-N6 -7°; N8-C9-O10-H18 0° | 0.0 |
| 2 | C1-N2-C3-F4 72°; C1-N2-C5-N6 -174°; N8-C9-O10-H18 179° | 2.1 |
| 3 | C1-N2-C3-F4 -76°; C1-N2-C5-N6 -5°; N8-C9-O10-H18 0° | 2.3 |

CN(CF)c1ncon1

| conformer | shape | ΔE (kJ/mol) |
| --- | --- | --- |
| 1 | C1-N2-C3-F4 67°; C1-N2-C5-N6 -174° | 0.0 |
| 2 | C1-N2-C3-F4 68°; C1-N2-C5-N6 22° | 5.8 |